# Computed conformers (gas phase, atoms numbered as in the SMILES, hydrogens last, ±0.004 eV)

## NC(=O)[C@@H]1N[C@@H](Br)CC[C@@H](Br)[C@H]1F

conformer  shape                                                                 ΔE (eV)
1          H14-N1-C2-O3 165°; N1-C2-C4-N5 -173°; hydrogen bond N5-H···O3 2.04 Å  0.000
2          H14-N1-C2-O3 -173°; N1-C2-C4-N5 178°; hydrogen bond N5-H···O3 2.13 Å  0.115
3          H14-N1-C2-O3 166°; N1-C2-C4-N5 -61°                                   0.203
4          H14-N1-C2-O3 -5°; N1-C2-C4-N5 -38°                                    0.257
5          H14-N1-C2-O3 -179°; N1-C2-C4-N5 -27°                                  0.288

## NC(=O)[C@@H]1N[C@@H](Br)CC[C@H](Br)[C@H]1F

conformer  shape                                                               ΔE (eV)
1          H14-N1-C2-O3 8°; N1-C2-C4-N5 -178°; hydrogen bond N5-H···O3 2.00 Å  0.000
2          H14-N1-C2-O3 -11°; N1-C2-C4-N5 46°                                  0.274